Computed electron affinities of radicals (gas phase, 298.15 K, ±0.5 kcal/mol):

radical: anion, electron affinity (kcal/mol)
- C[C](C#N)c1ccco1: C[C-](C#N)c1ccco1, 36.8
- [O]Nc1nnco1: [O-]Nc1nnco1, 38.3
- C=CC1=CC[CH]S1(=O)=O: C=CC1=CC[CH-]S1(=O)=O, 43.1
- [CH2]C(=O)C=C=CCCC: [CH2-]C(=O)C=C=CCCC, 43.4
- N#C[CH]CC(N)=NO: N#C[CH-]CC(N)=NO, 43.6
- N#CCCC(N)=N[O]: N#CCCC(N)=N[O-], 45.8
- [O]C1C=COC1: [O-]C1C=COC1, 48.6
- CCc1nc(C[O])ns1: CCc1nc(C[O-])ns1, 49.5
- O[N]c1nnco1: O[N-]c1nnco1, 52.0
- N#CCCC([NH])=NO: N#CCCC([NH-])=NO, 53.4
- O=COC[S]: O=COC[S-], 60.3